Distorted molecules, calculated positions (Å) and forces (eV/Å, ±0.009). Atoms in the order of the SMILES, hydrogens last

C=CC/C=C/C=C\CN

Energy above the relaxed shape: 6.249 eV

Positions:
C1 -1.358 3.704 2.416
C2 -0.673 2.442 2.144
C3 -1.385 1.384 1.253
C4 -0.650 1.093 0.094
C5 0.040 -0.151 -0.282
C6 0.730 -0.458 -1.457
C7 1.461 -1.389 -1.727
C8 1.456 -2.640 -0.933
N9 0.905 -3.737 -1.573
H10 -1.059 4.343 2.906
H11 -2.506 3.736 1.908
H12 0.227 2.266 2.511
H13 -2.537 1.502 0.982
H14 -1.318 0.356 2.002
H15 -0.568 1.902 -0.546
H16 0.011 -0.865 0.636
H17 0.797 0.520 -2.261
H18 1.782 -1.418 -2.771
H19 1.204 -2.654 0.105
H20 2.667 -2.793 -0.861
H21 1.362 -4.052 -2.329
H22 0.036 -3.595 -1.660

Forces:
C1 -6.485 -16.055 -11.271
C2 -7.897 5.043 -1.657
C3 -1.614 -2.584 5.166
C4 3.740 -5.190 -3.372
C5 -3.582 3.030 5.513
C6 -4.067 11.733 -1.181
C7 3.308 -7.273 -2.610
C8 6.419 0.104 0.207
N9 4.941 -1.575 3.442
H10 5.365 11.455 8.739
H11 3.443 0.260 1.624
H12 3.902 -0.977 1.409
H13 2.398 0.385 0.979
H14 -0.537 2.436 -1.986
H15 0.186 1.420 -1.734
H16 0.060 0.794 -1.955
H17 -0.615 -2.581 2.165
H18 0.729 -0.499 0.497
H19 -0.638 0.800 0.477
H20 -2.477 -0.298 0.113
H21 1.560 -1.130 -3.137
H22 -8.140 0.701 -1.427

NC/N=C/C=C/c1ccco1

Energy above the relaxed shape: 0.356 eV

Positions:
N1 -1.570 0.129 -4.531
C2 -0.380 0.511 -3.811
N3 -0.197 -0.233 -2.583
C4 -0.033 0.476 -1.501
C5 0.099 -0.204 -0.226
C6 0.235 0.495 0.907
C7 0.431 -0.001 2.247
C8 0.582 0.590 3.506
C9 0.774 -0.467 4.390
C10 0.674 -1.657 3.678
O11 0.496 -1.367 2.348
H12 -1.522 -0.847 -4.714
H13 -2.324 0.273 -3.955
H14 0.504 0.315 -4.430
H15 -0.383 1.589 -3.585
H16 -0.090 1.592 -1.486
H17 0.128 -1.261 -0.208
H18 0.192 1.586 0.875
H19 0.597 1.619 3.618
H20 0.905 -0.381 5.482
H21 0.730 -2.718 3.915

Forces:
N1 2.130 0.386 -1.237
C2 0.635 0.436 -0.110
N3 0.307 0.825 1.480
C4 -0.761 -0.881 -0.986
C5 0.271 0.838 -0.051
C6 0.018 1.279 0.853
C7 -0.002 -0.555 0.232
C8 -0.113 -1.621 -2.847
C9 -0.121 -1.700 1.560
C10 0.238 0.991 -0.126
O11 -0.066 0.297 0.990
H12 -0.022 -0.758 -0.226
H13 -2.238 0.391 1.488
H14 -0.255 0.007 -0.019
H15 -0.221 -0.106 -0.284
H16 0.181 -0.668 -0.141
H17 -0.007 -0.879 -0.165
H18 0.046 -0.214 -0.177
H19 0.016 1.554 0.596
H20 -0.050 -0.186 -0.876
H21 0.016 0.563 0.048

C=C/C=C(/SC)C(=O)Cl

Energy above the relaxed shape: 4.297 eV

Positions:
C1 -1.547 2.998 -0.837
C2 -0.774 1.917 -0.167
C3 -0.934 0.426 -0.386
C4 -0.008 -0.514 0.061
S5 -0.371 -2.042 -0.142
C6 1.281 -2.744 -0.217
C7 0.797 -0.028 1.005
O8 1.760 0.847 1.208
Cl9 0.657 -1.276 2.714
H10 -2.116 2.563 -1.504
H11 -1.510 3.892 -0.433
H12 -0.185 2.401 0.717
H13 -1.532 0.122 -1.196
H14 1.907 -2.068 -1.045
H15 1.167 -3.786 -0.538
H16 1.788 -2.756 0.649

Forces:
C1 4.952 -7.898 3.585
C2 -1.850 3.452 0.559
C3 2.721 3.191 -0.259
C4 -3.741 4.647 -2.157
S5 -0.722 -5.564 -0.856
C6 -0.022 1.087 -5.328
C7 10.040 4.933 7.361
O8 -6.363 -5.076 -1.939
Cl9 0.039 1.208 -1.344
H10 -3.310 -0.774 -3.690
H11 0.081 4.267 1.247
H12 -0.692 -1.780 -1.606
H13 -1.212 -0.336 -0.603
H14 -1.509 -2.097 2.059
H15 0.077 0.419 -0.291
H16 1.513 0.322 3.264

O=C(CS)C(=O)Cc1ccc(Cl)cc1

Energy above the relaxed shape: 11.228 eV

Positions:
O1 1.511 -0.971 1.938
C2 1.183 0.094 2.143
C3 2.012 1.349 2.055
S4 2.212 2.051 0.443
C5 -0.388 0.234 1.799
O6 -0.886 1.270 2.150
C7 -1.305 -0.623 1.308
C8 -0.778 -0.783 -0.132
C9 -1.715 0.204 -1.195
C10 -1.305 0.186 -2.389
C11 -0.515 -0.536 -2.915
Cl12 -0.038 -0.316 -4.658
C13 0.191 -1.462 -2.346
C14 -0.110 -1.464 -0.677
H15 1.584 2.109 2.831
H16 2.976 1.096 2.413
H17 0.926 2.655 0.405
H18 -0.873 -1.794 1.663
H19 -2.262 -0.786 1.504
H20 -2.279 0.946 -0.622
H21 -1.885 1.091 -3.170
H22 1.070 -2.076 -2.693
H23 0.669 -2.275 -0.362

Forces:
O1 4.176 -7.425 0.090
C2 -4.781 4.929 -3.120
C3 -1.387 1.564 3.284
S4 -1.960 0.770 -0.500
C5 1.746 5.026 4.710
O6 -0.209 3.543 0.845
C7 5.868 -10.155 -3.368
C8 -20.340 17.383 8.979
C9 1.228 -1.064 8.662
C10 -12.298 13.372 -0.862
C11 10.786 -8.402 -9.992
Cl12 -0.561 0.198 0.484
C13 1.736 -2.235 5.586
C14 19.452 -18.378 -15.714
H15 0.723 -1.129 -1.598
H16 1.101 -0.288 0.237
H17 1.602 -0.738 -0.053
H18 -0.981 2.733 -0.434
H19 -4.096 0.975 0.694
H20 -0.204 -0.325 -0.791
H21 1.701 -2.702 2.223
H22 -1.519 0.849 0.248
H23 -1.782 1.499 0.390

ON1C=CCC1

Energy above the relaxed shape: 1.094 eV

Positions:
O1 -0.303 -0.620 2.114
N2 0.350 -0.466 0.765
C3 0.778 0.804 0.664
C4 0.498 1.216 -0.517
C5 -0.163 0.073 -1.329
C6 -0.636 -0.797 -0.241
H7 0.198 -1.371 2.569
H8 1.346 1.287 1.364
H9 0.835 2.223 -0.969
H10 -1.060 0.446 -1.954
H11 0.474 -0.398 -1.967
H12 -0.593 -1.759 -0.523
H13 -1.600 -0.497 0.114

Forces:
O1 1.349 -1.473 0.115
N2 -0.343 -4.021 4.078
C3 -0.491 0.014 -0.186
C4 -0.079 3.264 -5.205
C5 -3.229 4.144 -0.262
C6 0.473 2.839 1.215
H7 -0.916 1.582 -1.236
H8 1.024 0.724 1.876
H9 -0.582 -1.934 0.741
H10 1.479 -0.453 0.756
H11 2.044 -1.210 -1.680
H12 -0.043 -3.539 -0.444
H13 -0.687 0.063 0.231

Cc1ccc(CC(=O)OC(=O)CS)cc1

Energy above the relaxed shape: 3.965 eV

Positions:
C1 -0.671 -3.280 1.979
C2 -0.130 -1.910 1.728
C3 -0.993 -0.811 1.712
C4 -0.719 0.510 1.441
C5 0.527 0.848 1.114
C6 0.933 2.200 0.507
C7 0.440 2.374 -0.865
O8 -0.563 3.061 -1.076
O9 1.065 1.797 -1.855
C10 0.476 1.622 -3.106
O11 1.147 1.652 -4.006
C12 -0.884 0.864 -3.115
S13 -0.735 -0.990 -2.431
C14 1.506 -0.341 0.917
C15 1.127 -1.638 1.220
H16 -1.089 -3.217 3.040
H17 -1.541 -3.531 1.365
H18 0.157 -3.995 1.977
H19 -2.136 -0.814 2.240
H20 -1.336 1.303 1.590
H21 0.614 2.990 1.320
H22 2.067 2.189 0.363
H23 -1.220 0.859 -4.158
H24 -1.633 1.413 -2.428
H25 -0.456 -0.568 -1.077
H26 2.430 -0.218 0.514
H27 1.704 -2.310 1.117

Forces:
C1 -0.266 0.490 2.363
C2 -1.864 1.306 -1.402
C3 -4.800 -0.473 3.234
C4 1.439 -1.239 0.289
C5 5.460 -2.763 -3.178
C6 2.311 -0.263 2.702
C7 -4.210 2.680 0.206
O8 0.960 -0.690 0.067
O9 1.630 -0.599 0.505
C10 -4.516 -3.082 4.664
O11 4.076 1.178 -5.782
C12 -0.798 0.655 2.074
S13 0.435 2.798 1.027
C14 -4.570 1.994 1.513
C15 -6.739 8.995 1.523
H16 0.530 -0.509 -1.167
H17 0.568 -0.087 -0.202
H18 -0.532 -0.189 -0.209
H19 3.044 -0.974 -1.648
H20 -2.493 1.627 0.311
H21 0.542 -0.990 -2.369
H22 -1.285 0.169 0.791
H23 0.027 -0.348 0.433
H24 1.104 -1.069 -1.274
H25 -0.421 -0.629 -1.930
H26 2.548 0.830 -1.023
H27 7.819 -8.820 -1.515